Distorted molecules: computed positions (nm), displacements from the relaxed shape (nm), forces (kJ/mol/nm, ±9) and work on the way back, half of force times distance (kJ/mol); atoms in the order of the SMILES, hydrogens last

N#Cc1ccc([C@H]2N[C@H]2O)cc1

{"atoms": ["N", "C", "C", "C", "C", "C", "C", "N", "C", "O", "C", "C", "H", "H", "H", "H", "H", "H", "H", "H"],
 "positions": [[-0.3042, 0.3097, -0.2565], [-0.2379, 0.2333, -0.1975], [-0.167, 0.1304, -0.1218], [-0.1948, 0.1155, 0.0141], [-0.1293, 0.0157, 0.0904], [-0.0074, -0.0398, 0.0238], [0.0602, -0.1343, 0.1207], [0.168, -0.184, 0.0602], [0.2102, -0.1156, 0.1682], [0.2694, 0.0145, 0.1161], [0.0213, -0.0206, -0.0955], [-0.0548, 0.0748, -0.197], [-0.2782, 0.1762, 0.0577], [-0.1535, 0.0021, 0.1967], [0.0168, -0.1944, 0.1795], [0.1992, -0.2957, 0.0798], [0.2545, -0.1283, 0.2459], [0.2422, 0.0366, 0.0132], [0.1056, -0.06, -0.1601], [-0.0481, 0.0927, -0.2881]],
 "displacements": [[-0.0019, 0.0063, 0.0085], [0.0021, 0.0047, 0.0047], [-0.004, -0.0055, 0.0026], [0.0002, 0.0015, 0.0043], [-0.0094, -0.009, 0.006], [0.0051, 0.0039, -0.0031], [-0.0082, 0.0006, 0.0092], [-0.0172, 0.0151, 0.0128], [0.0021, -0.0162, 0.0187], [0.0003, -0.0038, 0.0034], [0.0032, 0.0012, 0.0117], [0.0017, 0.0072, -0.0141], [-0.0003, 0.0091, 0.0032], [-0.009, -0.0059, 0.0083], [0.0047, -0.0018, -0.0043], [-0.0003, -0.0024, -0.0015], [0.0105, 0.0026, -0.0005], [0.0018, -0.0042, -0.0106], [0.0059, 0.0169, -0.0081], [-0.015, 0.0084, -0.0011]],
 "forces": [[857.0, -696.0, 543.0], [-1148.0, 181.0, -6.0], [2188.0, 1181.0, -3346.0], [-740.0, -1360.0, 1962.0], [860.0, 2208.0, -2431.0], [-4740.0, -1393.0, 10394.0], [1897.0, 5362.0, -2537.0], [6290.0, -9445.0, -2171.0], [-5123.0, 8228.0, -10980.0], [-803.0, 14.0, -1771.0], [2202.0, 3031.0, -12540.0], [-2848.0, -2923.0, 14253.0], [815.0, -676.0, -464.0], [324.0, -157.0, -664.0], [-4284.0, -3765.0, 4008.0], [-1663.0, 3299.0, -1140.0], [4500.0, -2547.0, 8829.0], [694.0, -1468.0, 3967.0], [-589.0, -201.0, 1809.0], [1309.0, 1124.0, -7715.0]],
 "work": [[0.7], [0.8], [12.0], [-3.1], [21.3], [30.9], [17.8], [139.3], [174.7], [3.2], [68.0], [113.4], [3.9], [3.8], [15.3], [2.9], [-18.1], [17.3], [10.8], [0.9]]}

Sum of the work: 615.6 kJ/mol. Energy above the relaxed shape: 614.2 kJ/mol

CSc1cc(C(F)(F)F)on1

{"atoms": ["C", "S", "C", "C", "C", "C", "F", "F", "F", "O", "N", "H", "H", "H", "H"],
 "positions": [[0.2244, -0.0565, -0.2493], [0.1824, 0.0866, -0.1502], [0.0496, 0.0454, -0.035], [-0.0255, 0.1032, 0.0486], [-0.1066, 0.0062, 0.1063], [-0.2123, 0.0282, 0.2152], [-0.2021, 0.1469, 0.2546], [-0.1763, -0.0484, 0.314], [-0.3226, -0.0281, 0.1847], [-0.0899, -0.0945, 0.067], [0.024, -0.1132, -0.0359], [0.2789, -0.1226, -0.1543], [0.1312, -0.1026, -0.2944], [0.2892, -0.0287, -0.3119], [-0.026, 0.2162, 0.0772]],
 "displacements": [[0.0109, 0.0048, -0.007], [0.012, -0.0032, 0.0042], [-0.0013, 0.0185, 0.0105], [-0.0041, -0.0004, -0.0025], [-0.0063, -0.0048, -0.0028], [-0.0107, 0.0064, -0.0031], [0.0069, -0.0013, -0.0054], [-0.0069, 0.006, -0.0086], [-0.0001, -0.0128, 0.0078], [-0.0085, 0.016, 0.0105], [0.0078, -0.0136, 0.0074], [0.0249, 0.0123, 0.0192], [0.0049, -0.0008, -0.0016], [0.0003, 0.0037, 0.0031], [-0.0113, 0.0076, 0.0048]],
 "forces": [[-4961.0, -4567.0, 8097.0], [-1130.0, 2065.0, 872.0], [4941.0, -8395.0, -5973.0], [-2773.0, 7071.0, 4386.0], [-2659.0, 15729.0, 5125.0], [3713.0, -3473.0, -1292.0], [-1645.0, 3681.0, 750.0], [1738.0, -1270.0, 2904.0], [-3648.0, 1042.0, -1714.0], [2889.0, -18533.0, -6522.0], [-1130.0, 5600.0, 1425.0], [-1540.0, 912.0, -3310.0], [1347.0, 245.0, 636.0], [4900.0, 2194.0, -4736.0], [-39.0, -2300.0, -648.0]],
 "work": [[66.3], [8.3], [112.2], [1.2], [36.5], [29.0], [10.1], [22.3], [13.2], [194.8], [37.2], [45.3], [-2.7], [2.5], [10.1]]}

Sum of the work: 586.4 kJ/mol. Energy above the relaxed shape: 560.0 kJ/mol

Cc1ccc(/C=C\OCCCO)cc1

{"atoms": ["C", "C", "C", "C", "C", "C", "C", "O", "C", "C", "C", "O", "C", "C", "H", "H", "H", "H", "H", "H", "H", "H", "H", "H", "H", "H", "H", "H", "H", "H"],
 "positions": [[0.4521, -0.0187, -0.128], [0.325, 0.0335, -0.0797], [0.2293, -0.0429, -0.0178], [0.1094, 0.0075, 0.0273], [0.0766, 0.1441, 0.0098], [-0.0405, 0.2111, 0.0583], [-0.1613, 0.1492, 0.0877], [-0.1803, 0.014, 0.0806], [-0.3161, -0.0226, 0.1149], [-0.3287, -0.1754, 0.0969], [-0.2908, -0.2322, -0.0354], [-0.1549, -0.225, -0.0657], [0.1779, 0.2273, -0.0499], [0.2978, 0.1744, -0.0907], [0.5271, -0.025, -0.0448], [0.4442, -0.125, -0.1661], [0.4963, 0.0386, -0.2074], [0.2499, -0.1483, -0.0055], [0.0372, -0.0554, 0.0781], [-0.042, 0.3131, 0.0602], [-0.2464, 0.2085, 0.1146], [-0.3842, 0.0262, 0.0391], [-0.3447, 0.0117, 0.2101], [-0.4253, -0.2027, 0.1252], [-0.2578, -0.2203, 0.1754], [-0.3494, -0.1727, -0.1106], [-0.3166, -0.3317, -0.0404], [-0.1245, -0.1345, -0.0509], [0.1565, 0.3334, -0.0602], [0.3726, 0.2386, -0.1411]],
 "displacements": [[-0.0035, 0.0025, -0.002], [-0.0001, -0.0032, -0.0003], [0.0006, 0.0005, 0.0005], [0.0007, -0.0019, 0.0], [-0.0038, -0.0018, -0.0026], [0.0038, 0.0026, 0.0022], [-0.0006, -0.0011, 0.0001], [0.0007, -0.0018, -0.0035], [-0.0005, 0.0012, 0.0037], [-0.0044, -0.0011, -0.0054], [-0.0009, -0.0032, 0.0001], [-0.0033, 0.0004, -0.0013], [0.0, 0.001, -0.0022], [0.0002, 0.0017, 0.0023], [-0.0016, -0.0028, 0.0002], [0.0012, -0.0013, -0.0059], [-0.0013, 0.0013, 0.0002], [0.0024, 0.001, 0.0007], [-0.0003, -0.0001, 0.0019], [0.0028, -0.0035, -0.001], [0.0, -0.001, -0.0026], [-0.0024, 0.0033, 0.0014], [-0.0009, 0.0002, -0.0006], [0.0016, -0.0001, -0.0018], [0.0007, -0.0006, -0.0012], [-0.0022, 0.0021, 0.001], [0.0021, 0.0022, 0.001], [-0.0026, 0.0003, 0.0009], [-0.0022, 0.0012, -0.0005], [0.0019, 0.0012, -0.0011]],
 "forces": [[1528.0, -2245.0, 298.0], [-920.0, 2511.0, 37.0], [258.0, -889.0, -57.0], [-1171.0, 1044.0, 185.0], [2171.0, 172.0, -277.0], [-2702.0, -3658.0, 234.0], [2192.0, 704.0, -542.0], [-584.0, 561.0, 564.0], [-210.0, -900.0, -3194.0], [2882.0, 651.0, 2433.0], [-327.0, 3065.0, -1046.0], [779.0, 81.0, 12.0], [-988.0, -578.0, 619.0], [787.0, -839.0, -728.0], [-491.0, 152.0, -615.0], [-83.0, 1073.0, 386.0], [84.0, 398.0, -272.0], [-85.0, -132.0, 59.0], [243.0, -67.0, -88.0], [20.0, 2383.0, 116.0], [-362.0, 122.0, 177.0], [539.0, -265.0, 633.0], [-35.0, 277.0, 1317.0], [-1655.0, -496.0, 315.0], [-938.0, 398.0, -900.0], [236.0, -681.0, 162.0], [-681.0, -2114.0, -191.0], [-142.0, -207.0, -21.0], [124.0, -132.0, -41.0], [-467.0, -392.0, 426.0]],
 "work": [[5.8], [4.0], [0.2], [1.4], [3.9], [9.6], [1.1], [1.7], [6.4], [13.3], [4.8], [1.3], [1.0], [1.5], [-0.1], [1.9], [-0.2], [0.1], [0.1], [4.2], [0.3], [0.6], [0.4], [1.6], [-0.1], [0.9], [3.1], [-0.1], [0.2], [0.9]]}

Sum of the work: 69.7 kJ/mol. Energy above the relaxed shape: 69.0 kJ/mol

CO[C@](O)(C=O)CN

{"atoms": ["C", "O", "C", "O", "C", "O", "C", "N", "H", "H", "H", "H", "H", "H", "H", "H", "H"],
 "positions": [[-0.0445, -0.1863, 0.1417], [-0.0964, -0.109, 0.045], [0.0109, -0.0001, -0.0045], [0.1231, -0.0602, -0.0315], [0.0083, 0.1071, 0.0819], [0.1106, 0.1178, 0.1628], [-0.0506, 0.048, -0.1326], [0.0312, 0.1612, -0.1697], [-0.0217, -0.1082, 0.2416], [-0.1211, -0.2457, 0.1936], [0.0314, -0.2286, 0.1413], [0.1923, -0.0565, 0.0369], [-0.0481, 0.184, 0.1124], [-0.0759, -0.0445, -0.2102], [-0.1283, 0.0757, -0.1009], [-0.0059, 0.2041, -0.28], [0.1214, 0.1119, -0.2156]],
 "displacements": [[0.0098, -0.0129, -0.0122], [-0.0015, -0.0131, 0.0031], [0.0082, 0.0071, 0.0028], [-0.0025, 0.008, -0.0022], [-0.0122, 0.0021, -0.013], [-0.0107, 0.0017, 0.0025], [0.001, 0.0004, 0.0047], [-0.0053, 0.0063, 0.0113], [0.0074, 0.0023, 0.002], [0.0182, -0.0098, 0.0144], [0.0002, 0.0073, 0.0123], [0.0075, -0.0196, -0.0037], [0.0183, 0.0132, 0.0029], [-0.0144, -0.008, -0.0036], [0.0228, -0.0122, 0.0176], [-0.0049, 0.0026, -0.0177], [-0.005, -0.0046, -0.0089]],
 "forces": [[-11353.0, 8364.0, 6678.0], [962.0, 2203.0, -2430.0], [-3822.0, -4208.0, -3216.0], [3056.0, -1159.0, 48.0], [7296.0, 1089.0, 6936.0], [-2202.0, -837.0, -2372.0], [8353.0, -5890.0, -5168.0], [1731.0, 26.0, -6581.0], [-313.0, -1702.0, -1920.0], [-37.0, -74.0, -835.0], [12086.0, -6870.0, -1751.0], [-745.0, 376.0, 80.0], [-3662.0, 2158.0, -537.0], [1079.0, 2252.0, 1778.0], [-11277.0, 4165.0, 3478.0], [838.0, -1374.0, 4155.0], [-1989.0, 1481.0, 1656.0]],
 "work": [[150.3], [18.9], [35.1], [8.5], [88.4], [-8.1], [9.1], [41.7], [5.0], [6.0], [34.6], [6.6], [20.0], [20.0], [123.4], [40.6], [5.8]]}

Sum of the work: 606.1 kJ/mol. Energy above the relaxed shape: 620.7 kJ/mol

C=C(C)[C@H]1C=C(Oc2ccccc2)C1

{"atoms": ["C", "C", "C", "C", "C", "C", "O", "C", "C", "C", "C", "C", "C", "C", "H", "H", "H", "H", "H", "H", "H", "H", "H", "H", "H", "H", "H", "H"],
 "positions": [[-0.0976, 0.0008, 0.3236], [0.0465, -0.0184, 0.3016], [0.1307, -0.0031, 0.423], [0.1013, -0.0625, 0.1768], [0.0194, -0.085, 0.0393], [0.0915, 0.0253, -0.0144], [0.0989, 0.0875, -0.1335], [-0.016, 0.0655, -0.2175], [0.0345, 0.019, -0.3472], [-0.0554, -0.0351, -0.441], [-0.2088, -0.0131, -0.4204], [-0.247, 0.0214, -0.2789], [-0.1499, 0.0593, -0.1958], [0.1764, 0.0518, 0.0893], [-0.1386, 0.0288, 0.408], [-0.1621, -0.0085, 0.2237], [0.2162, 0.0773, 0.392], [0.186, -0.1017, 0.4288], [0.0768, 0.0345, 0.4959], [0.1711, -0.1528, 0.1898], [-0.0604, -0.1303, 0.0242], [0.1411, 0.0023, -0.3683], [-0.0361, -0.0818, -0.5402], [-0.2733, -0.0537, -0.4888], [-0.3536, 0.0321, -0.2541], [-0.1826, 0.1054, -0.0975], [0.1608, 0.1487, 0.1382], [0.2852, 0.0279, 0.0761]],
 "displacements": [[-0.0049, 0.0006, 0.0118], [0.0079, 0.003, -0.0007], [-0.0006, 0.004, 0.0035], [-0.0036, -0.0033, 0.0033], [-0.0016, -0.0144, -0.0082], [0.0035, -0.004, -0.0026], [0.0109, -0.0031, -0.0013], [-0.0069, 0.0171, 0.004], [0.0016, 0.0183, -0.0025], [0.0069, 0.002, -0.0021], [-0.0111, 0.0145, -0.0111], [-0.0088, 0.0007, 0.0064], [-0.0058, -0.0001, -0.0051], [-0.0044, -0.0071, -0.0123], [-0.0005, -0.0005, 0.0025], [-0.0047, 0.0021, -0.0021], [0.0068, 0.0113, -0.0059], [0.0046, 0.0, -0.0116], [-0.0014, 0.01, -0.0131], [-0.0005, -0.0085, -0.0002], [-0.0005, 0.0055, 0.0056], [0.0024, 0.008, -0.0029], [-0.006, -0.0078, -0.0049], [-0.0018, 0.0033, -0.0061], [-0.0102, 0.0029, 0.0082], [-0.0086, 0.0073, -0.0032], [-0.006, -0.0071, -0.0112], [-0.0014, -0.0136, -0.0057]],
 "forces": [[5030.0, -2059.0, -7992.0], [-6481.0, 920.0, 2360.0], [5377.0, -731.0, -5633.0], [1537.0, -1496.0, -3530.0], [8342.0, 7142.0, 2334.0], [-4180.0, -3825.0, -2045.0], [-2393.0, 503.0, -259.0], [3881.0, -1931.0, -3734.0], [-1223.0, -1062.0, 183.0], [-4225.0, 1605.0, -15.0], [4816.0, -114.0, 5070.0], [-1217.0, -855.0, -6101.0], [520.0, 2592.0, 5192.0], [3300.0, 198.0, 4508.0], [-1744.0, 1301.0, 3946.0], [1164.0, 149.0, 2471.0], [-1639.0, -1666.0, 935.0], [-545.0, 1102.0, 956.0], [-2112.0, 1150.0, 3869.0], [-735.0, 1232.0, 112.0], [-6688.0, -3977.0, -1654.0], [-442.0, 425.0, 524.0], [575.0, 550.0, 1037.0], [-1519.0, -627.0, -1459.0], [707.0, -139.0, 5.0], [326.0, -916.0, -891.0], [347.0, 17.0, -180.0], [-782.0, 514.0, -8.0]],
 "work": [[60.1], [25.0], [12.9], [6.1], [67.7], [-3.0], [13.7], [37.4], [10.9], [13.0], [55.7], [14.5], [14.9], [35.7], [-5.0], [5.2], [17.7], [6.8], [18.1], [5.1], [13.9], [-0.4], [6.4], [-4.8], [3.8], [3.3], [0.1], [2.9]]}

Sum of the work: 437.6 kJ/mol. Energy above the relaxed shape: 450.5 kJ/mol